Computed reaction energies (isolated molecules, 298.15 K, machine-learned potential, ±0.03 eV):

reaction,type,reaction enthalpy (eV)
c1cc2c(o1)CCCC2 + ClCl (chlorine) -> Clc1coc2c1CCCC2 + Cl (hydrogen chloride),chlorination of the aromatic ring,-1.184
NCN1CCC(F)C1 + ClCl (chlorine) -> NCN1CCC(F)(Cl)C1 + Cl (hydrogen chloride),chlorination of a saturated carbon,-1.344
C=CC(CC)SC=CC(C)=O + Br (hydrogen bromide) -> CCC(SC=CC(C)=O)C(C)Br,addition of hydrogen bromide to the C=C bond,-0.776
C=CC(CCCO)CC(C)(C)C + Cl (hydrogen chloride) -> CC(C)(C)CC(CCCl)CCCO,addition of hydrogen chloride to the C=C bond,-0.568